Reaction enthalpies from bond strengths, calculated (isolated molecules, 298.15 K, bond dissociation enthalpies in kJ/mol, ±2 kJ/mol):

CCC(C)(C)c1ccccc1F + hydrogen bromide, Br → bromomethane, CBr + CCC(C)c1ccccc1F
Broken: C-C in CCC(C)(C)c1ccccc1F 322.1, Br-H in hydrogen bromide, Br 364.7
Formed: C-Br in bromomethane, CBr 293.5, C-H in CCC(C)c1ccccc1F 373.3
ΔH = 686.8 - 666.8 = 20.0 kJ/mol